**Conformers of CO[C@H]1CCS[C@](N)(O)C1 (calculated, isolated molecules, atoms numbered as in the SMILES, hydrogens last, machine-learned potential, ±0.1 kcal/mol)**

| conformer | shape | relative energy (kcal/mol) |
| --- | --- | --- |
| 1 | C1-O2-C3-C4 72°; S6-C7-N8-H19 -34°; S6-C7-O9-H21 146°; O2 on C3 axial; N8 on C7 axial; O9 on C7 equatorial; hydrogen bond N8-H···O2 2.06 Å | 0.00 |
| 2 | C1-O2-C3-C4 77°; S6-C7-N8-H19 56°; S6-C7-O9-H21 64°; O2 on C3 equatorial; N8 on C7 equatorial; O9 on C7 axial | 0.12 |
| 3 | C1-O2-C3-C4 158°; S6-C7-N8-H19 176°; S6-C7-O9-H21 63°; O2 on C3 equatorial; N8 on C7 equatorial; O9 on C7 axial | 0.18 |
| 4 | C1-O2-C3-C4 160°; S6-C7-N8-H19 -176°; S6-C7-O9-H21 51°; O2 on C3 equatorial; N8 on C7 equatorial; O9 on C7 axial | 0.41 |
| 5 | C1-O2-C3-C4 76°; S6-C7-N8-H19 -50°; S6-C7-O9-H21 164°; O2 on C3 equatorial; N8 on C7 equatorial; O9 on C7 axial | 1.08 |